# Reaction thermochemistry, computed (gas phase, 298.15 K, ±4 kJ/mol)

{"reaction": "CSc1cc(CO)nc(C(C)(C)C)c1 + O[N+](=O)[O-] (nitric acid) = CSc1cc(CO)nc(C(C)(C)C)c1[N+](=O)[O-] + O (water)", "type": "nitration of the aromatic ring with nitric acid", "delta_h_kj_per_mol": -81.6}
{"reaction": "CSc1cc(CO)nc(C(C)(C)C)c1 + O[N+](=O)[O-] (nitric acid) = CSc1cc(C(C)(C)C)nc(CO)c1[N+](=O)[O-] + O (water)", "type": "nitration of the aromatic ring with nitric acid", "delta_h_kj_per_mol": -89.2}
{"reaction": "CSc1cc(CO)nc(C(C)(C)C)c1 + ClCl (chlorine) = CSc1cc(C(O)Cl)nc(C(C)(C)C)c1 + Cl (hydrogen chloride)", "type": "chlorination of a saturated carbon", "delta_h_kj_per_mol": -141.4}
{"reaction": "CSc1cc(CO)nc(C(C)(C)C)c1 + ClCl (chlorine) = CSc1cc(CO)nc(C(C)(C)CCl)c1 + Cl (hydrogen chloride)", "type": "chlorination of a saturated carbon", "delta_h_kj_per_mol": -121.4}